**Geometry, computed (isolated molecules, Å, at the energy minimum)**

**NC#COC(=O)c1cnnn1C(=O)c1coc(CO)c1NO, C11H9N5O6**

Rotational constants (GHz): 0.575, 0.128, 0.109

31
C11H9N5O6
N -0.35 -7.21 0.69
C 0.29 -6.02 0.63
C 0.92 -4.99 0.56
O 1.65 -3.89 0.47
C 0.97 -2.71 0.67
O -0.19 -2.62 0.89
C 1.95 -1.61 0.64
C 3.26 -1.59 1.05
N 3.70 -0.29 1.04
N 2.73 0.47 0.64
N 1.65 -0.30 0.40
C 0.49 0.23 -0.26
O -0.11 -0.50 -1.02
C 0.12 1.60 0.02
C 0.73 2.54 0.80
O 0.06 3.69 0.75
C -1.04 3.52 -0.07
C -1.91 4.70 -0.31
O -1.65 5.33 -1.55
C -1.04 2.24 -0.55
N -1.99 1.63 -1.37
O -2.49 2.57 -2.32
H -0.72 -7.42 1.60
H -1.06 -7.32 -0.02
H 3.89 -2.40 1.37
H 1.62 2.52 1.40
H -1.71 5.43 0.46
H -2.96 4.39 -0.24
H -1.80 4.66 -2.23
H -1.56 0.87 -1.89
H -3.45 2.47 -2.22

**NC#COC(=O)c1conn1, C5H3N3O3**

Rotational constants (GHz): 4.582, 0.481, 0.437

14
C5H3N3O3
N -0.37 3.64 -1.94
C -0.14 2.45 -1.31
C 0.13 1.42 -0.76
O 0.48 0.29 -0.17
C -0.57 -0.50 0.28
O -1.72 -0.22 0.17
C -0.01 -1.70 0.91
C 1.28 -2.08 1.08
O 1.31 -3.24 1.70
N -0.10 -3.60 1.93
N -0.80 -2.69 1.46
H -0.83 4.32 -1.35
H -0.87 3.53 -2.81
H 2.21 -1.62 0.81

**NC#CS[C@@H]1[C@@H](C(=O)O)OC[C@@H]2OCCC[C@@]21CCO, C13H19NO5S**

Rotational constants (GHz): 0.341, 0.321, 0.206

39
C13H19NO5S
N -3.87 -2.30 1.61
C -3.47 -1.25 0.88
C -3.09 -0.37 0.13
S -2.30 0.82 -0.74
C -0.70 0.88 0.17
C -0.21 2.32 0.21
C -1.22 3.18 0.95
O -1.62 2.96 2.06
O -1.60 4.25 0.22
O 0.98 2.41 0.96
C 2.03 1.67 0.36
C 1.68 0.18 0.36
O 2.75 -0.61 -0.13
C 3.02 -0.41 -1.51
C 1.81 -0.69 -2.38
C 0.59 0.09 -1.89
C 0.36 -0.11 -0.38
C -0.09 -1.56 -0.14
C -0.30 -2.00 1.30
O -0.97 -3.26 1.35
H -4.23 -2.08 2.52
H -3.18 -3.04 1.63
H -0.96 0.63 1.20
H -0.06 2.73 -0.79
H -2.24 4.73 0.76
H 2.22 2.05 -0.64
H 2.91 1.83 0.97
H 1.57 -0.11 1.41
H 3.84 -1.09 -1.74
H 3.39 0.61 -1.69
H 1.60 -1.76 -2.38
H 2.03 -0.41 -3.41
H -0.30 -0.22 -2.43
H 0.74 1.15 -2.11
H 0.65 -2.23 -0.59
H -1.03 -1.72 -0.68
H 0.65 -2.06 1.83
H -0.95 -1.32 1.84
H -0.43 -3.91 0.90

**NC#CS[C@@H]1[C@@H](C(=O)O)OC[C@H]2OCCC[C@@]12CCO, C13H19NO5S**

Rotational constants (GHz): 0.413, 0.274, 0.217

39
C13H19NO5S
N -4.33 -0.27 -2.41
C -3.44 -0.96 -1.67
C -2.69 -1.56 -0.93
S -1.44 -2.23 -0.04
C -0.05 -1.11 -0.49
C 1.25 -1.94 -0.51
C 2.05 -1.71 -1.79
O 1.53 -1.63 -2.87
O 3.37 -1.65 -1.62
O 2.11 -1.68 0.59
C 1.39 -1.57 1.81
C 0.46 -0.35 1.84
O 0.96 0.69 2.66
C 2.05 1.40 2.10
C 1.64 2.09 0.82
C 1.17 1.04 -0.18
C 0.08 0.13 0.42
C -1.24 0.90 0.55
C -1.75 1.60 -0.70
O -3.13 1.93 -0.57
H -4.35 0.72 -2.20
H -4.31 -0.47 -3.40
H -0.26 -0.82 -1.52
H 0.99 -3.01 -0.51
H 3.54 -1.69 -0.66
H 2.13 -1.49 2.60
H 0.82 -2.49 1.97
H -0.46 -0.66 2.34
H 2.89 0.72 1.91
H 2.36 2.11 2.87
H 0.84 2.81 1.04
H 2.48 2.65 0.41
H 2.05 0.46 -0.47
H 0.79 1.50 -1.09
H -1.13 1.63 1.36
H -2.00 0.19 0.88
H -1.60 0.97 -1.58
H -1.23 2.54 -0.87
H -3.54 1.22 -0.07

**NC#CS[C@@H]1[C@@H](C(=O)O)OC[C@H]2OCCC[C@]12CCO, C13H19NO5S**

Rotational constants (GHz): 0.340, 0.300, 0.219

39
C13H19NO5S
N -4.15 -1.02 1.87
C -3.01 -1.54 1.37
C -1.95 -1.93 0.93
S -0.54 -2.56 0.28
C 0.60 -1.13 0.34
C 0.79 -0.72 1.80
C 1.71 -1.69 2.53
O 2.61 -2.30 2.02
O 1.42 -1.76 3.84
O 1.42 0.54 1.91
C 0.55 1.59 1.50
C -0.36 1.17 0.35
O -0.66 2.36 -0.36
C -1.61 2.12 -1.39
C -1.09 1.12 -2.40
C -0.70 -0.18 -1.68
C 0.29 0.11 -0.55
C 1.63 0.64 -1.10
C 2.21 -0.17 -2.26
O 3.51 0.28 -2.61
H -4.42 -1.37 2.78
H -4.92 -0.97 1.23
H 1.53 -1.59 0.01
H -0.18 -0.71 2.32
H 2.07 -2.35 4.23
H 1.18 2.41 1.18
H -0.05 1.92 2.35
H -1.29 0.74 0.73
H -1.81 3.09 -1.85
H -2.54 1.75 -0.94
H -1.86 0.92 -3.14
H -0.23 1.54 -2.92
H -1.61 -0.62 -1.25
H -0.30 -0.91 -2.38
H 2.36 0.65 -0.29
H 1.51 1.68 -1.43
H 1.61 -0.04 -3.16
H 2.22 -1.24 -2.02
H 4.07 0.19 -1.84

**NC#CS[C@@H]1[C@H](C(=O)O)OC[C@H]2OCCC[C@@]12CCO, C13H19NO5S**

Rotational constants (GHz): 0.354, 0.310, 0.194

39
C13H19NO5S
N -0.55 -4.41 2.66
C -1.02 -3.39 1.91
C -1.41 -2.41 1.32
S -2.05 -1.12 0.47
C -0.76 0.18 0.71
C -1.52 1.49 0.83
C -2.52 1.47 1.99
O -2.17 1.24 3.11
O -3.78 1.77 1.66
O -2.21 1.77 -0.37
C -1.29 2.01 -1.43
C -0.41 0.79 -1.69
O 0.50 1.05 -2.75
C 1.57 1.93 -2.41
C 2.36 1.44 -1.21
C 1.43 1.21 -0.03
C 0.29 0.25 -0.43
C 0.85 -1.14 -0.75
C 1.74 -1.74 0.33
O 1.91 -3.14 0.13
H -0.30 -5.25 2.17
H -1.05 -4.58 3.52
H -0.29 -0.04 1.67
H -0.82 2.31 1.06
H -3.81 1.90 0.70
H -0.69 2.89 -1.19
H -1.88 2.23 -2.32
H -1.06 -0.00 -2.08
H 2.19 1.98 -3.30
H 1.19 2.94 -2.21
H 3.12 2.18 -0.96
H 2.89 0.52 -1.47
H 1.96 0.81 0.83
H 1.03 2.18 0.28
H 1.40 -1.09 -1.69
H 0.02 -1.82 -0.92
H 2.74 -1.32 0.30
H 1.33 -1.55 1.33
H 1.04 -3.53 0.25